Conformers (computed, isolated molecules, atoms numbered as in the SMILES, hydrogens last, ±0.4 kJ/mol):

**C/N=C(\CCC(=O)O)c1ccc(F)cc1**

conformer: shape | ΔE (kJ/mol)
- 1: N2-C3-C4-C5 98°; C3-C4-C5-C6 177°; C4-C5-C6-O7 -7°; C5-C6-O8-H23 179°; N2-C3-C9-C10 -4° | 0.0
- 2: N2-C3-C4-C5 120°; C3-C4-C5-C6 -71°; C4-C5-C6-O7 -18°; C5-C6-O8-H23 178°; N2-C3-C9-C10 -23° | 0.1
- 3: N2-C3-C4-C5 -101°; C3-C4-C5-C6 -175°; C4-C5-C6-O7 5°; C5-C6-O8-H23 -179°; N2-C3-C9-C10 8° | 0.1
- 4: N2-C3-C4-C5 89°; C3-C4-C5-C6 84°; C4-C5-C6-O7 45°; C5-C6-O8-H23 -178°; N2-C3-C9-C10 -11° | 5.2

**CS(=O)(=O)/C(O)=C/C(=O)CCC#N**

- 1: C1-S2-C5-O6 53°; S2-C5-O6-H17 178°; C5-C7-C8-O9 -2°; C7-C8-C10-C11 178°; C8-C10-C11-C12 -180°; hydrogen bond O6-H···O9 1.69 Å | 0.0
- 2: C1-S2-C5-O6 54°; S2-C5-O6-H17 178°; C5-C7-C8-O9 -1°; C7-C8-C10-C11 167°; C8-C10-C11-C12 -69°; hydrogen bond O6-H···O9 1.69 Å | 0.9
- 3: C1-S2-C5-O6 1°; S2-C5-O6-H17 180°; C5-C7-C8-O9 0°; C7-C8-C10-C11 180°; C8-C10-C11-C12 180°; hydrogen bond O6-H···O9 1.65 Å | 7.0

**NS(=O)(=O)[C@H]1OCN[C@H]2CCN[C@H]12**

- 1: H14-N1-S2-O3 52°; N1-S2-C5-O6 58° | 0.0
- 2: H14-N1-S2-O3 -123°; N1-S2-C5-O6 63° | 1.7
- 3: H14-N1-S2-O3 -140°; N1-S2-C5-O6 -54° | 6.6
- 4: H14-N1-S2-O3 53°; N1-S2-C5-O6 53°; S2 on C5 equatorial; C10 on C9 equatorial; N12 on C13 equatorial | 7.1
- 5: H14-N1-S2-O3 104°; N1-S2-C5-O6 174°; S2 on C5 equatorial; C10 on C9 equatorial; N12 on C13 equatorial | 17.2